Computed bond lengths and angles of C=C(B(O)O)[C@@H](C(=O)O)[Si@@](C)(CCl)c1nc(C(C)=O)ncc1N (isolated molecules, atoms numbered as in the SMILES, hydrogens last)

| bond | length (Å) |
| --- | --- |
| C1=C2 | 1.340 |
| C2-B3 | 1.573 |
| B3-O4 | 1.362 |
| B3-O5 | 1.364 |
| C2-C6 | 1.528 |
| C6-C7 | 1.493 |
| C7=O8 | 1.215 |
| C7-O9 | 1.337 |
| C6-Si10 | 1.924 |
| Si10-C11 | 1.849 |
| Si10-C12 | 1.885 |
| C12-Cl13 | 1.800 |
| Si10-C14 | 1.890 |
| C14:N15 | 1.342 |
| N15:C16 | 1.329 |
| C16-C17 | 1.500 |
| C17-C18 | 1.498 |
| C17=O19 | 1.218 |
| C16:N20 | 1.335 |
| N20:C21 | 1.327 |
| C21:C22 | 1.401 |
| C22-N23 | 1.376 |
| C22:C14 | 1.409 |

| angle | value (degrees) |
| --- | --- |
| C1-C2-B3 | 118.7 |
| C1-C2-C6 | 123.6 |
| B3-C2-C6 | 117.7 |
| C2-B3-O4 | 118.2 |
| C2-B3-O5 | 117.7 |
| O4-B3-O5 | 124.1 |
| C2-C6-C7 | 111.7 |
| C2-C6-Si10 | 110.0 |
| C7-C6-Si10 | 109.7 |
| C6-C7-O8 | 124.4 |
| C6-C7-O9 | 113.8 |
| O8-C7-O9 | 121.7 |
| C6-Si10-C11 | 113.2 |
| C6-Si10-C12 | 111.0 |